Calculated geometry (gas phase, Å, at the energy minimum)

30
C13H14O3
C -0.5995 -1.3373 1.6215
O -1.7420 -3.3006 2.1687
C 1.5099 0.9403 -1.5357
C -0.0019 0.5231 -1.6333
C 0.9938 2.3182 -1.1808
H 1.0084 4.4054 -0.7224
C -0.2957 1.9709 -1.2778
C 2.4567 3.4461 0.4784
H 2.0646 0.8702 -2.4724
H 3.6219 4.4058 1.5761
H -0.3599 -1.2538 2.6721
O 3.1844 4.5543 0.7285
C 1.7047 3.5714 -0.8235
H -1.4866 -1.7079 -2.1053
C -1.2343 -1.5968 -1.0580
C -0.4743 -0.5105 -0.6519
C -1.6861 -2.5586 -0.1497
O 2.4308 2.5039 1.2240
H -2.2757 -3.3889 -0.5063
H 0.4264 0.4464 1.0545
C -2.5177 -4.4093 1.7633
H 2.0581 0.4314 -0.7446
H -3.4669 -4.0902 1.3286
H -0.3027 0.2411 -2.6435
H -1.9797 -5.0263 1.0411
C -1.3644 -2.4270 1.1948
H -2.7074 -4.9873 2.6615
C -0.1647 -0.3942 0.7103
H -1.2263 2.5016 -1.1264
H 2.4260 3.8586 -1.5916
SMILES: COc1ccc([C@H]2C=C(CC(=O)O)C2)cc1

29
C8H16O4S
S -1.8982 2.2805 0.8432
O -0.9874 -1.8438 -0.9610
H -0.3760 0.5524 1.1869
H -0.9410 4.3642 1.0988
H 0.1672 3.0795 1.6498
O -2.4502 2.2342 2.1623
C -0.5220 3.3875 0.8685
H 0.1941 -2.0712 1.2405
C 1.1938 -1.0573 -0.4153
C 1.9681 -2.3575 -0.7294
H -0.0435 3.4051 -0.1064
C -0.0629 -0.8032 -1.2174
C -0.7235 0.5501 -0.9702
O -2.7378 2.6608 -0.2673
H 1.2754 -3.1342 -1.0483
C 2.2944 -2.4805 0.7735
H 2.7960 -2.2934 -1.4320
C -1.1871 0.6982 0.4757
H 2.2589 -3.4710 1.2198
H 1.8574 -0.1940 -0.5110
H 0.0093 1.3310 -1.2113
C 1.1180 -1.5244 1.0624
H -2.3635 1.3562 -1.6312
H 0.2098 -0.8060 -2.2804
H 1.2592 -0.7803 1.8451
H -1.9764 -0.0207 0.6974
H 3.2501 -2.0162 1.0116
O -1.8134 0.5974 -1.8687
H -1.7689 -1.6434 -1.4856
SMILES: CS(=O)(=O)C[C@H](O)[C@H](O)C1CCC1

25
C7H16P2
C 0.7951 -0.7948 3.1958
H 0.2275 2.0740 3.9334
H 1.4798 0.3801 0.6257
C -0.2708 0.7007 -3.2507
H -2.2082 -0.1589 0.3938
C 0.3975 0.2540 0.6721
H -0.5620 -2.0919 -2.5059
H 0.6291 -0.7225 4.2705
H -0.3771 1.7627 -3.0324
H -0.0751 2.7675 2.3388
H 1.4732 1.9661 2.6731
P -0.3537 0.3508 2.3284
C -1.7430 -0.1243 -0.5891
P 0.8015 -0.0901 -1.9822
H -2.1770 0.7088 -1.1437
H 0.5907 -1.8192 2.8884
H -1.2598 0.2466 -3.3144
C 0.3995 1.9411 2.8654
C -0.2530 0.0357 -0.4844
H 0.9627 -2.4976 -1.6890
H -2.0026 -1.0358 -1.1294
C 0.4986 -1.8503 -2.4314
H 0.2194 0.6055 -4.2192
H 1.8390 -0.5601 2.9813
H 0.9689 -2.0478 -3.3948
SMILES: C/C(=C\P(C)C)P(C)C

22
C7H12N2O
H -0.9239 0.0567 -2.2657
C -1.3868 -1.9592 -0.7990
C 1.0821 -2.3758 -1.0221
H 0.2201 1.9317 3.3327
H -1.9459 -2.5001 -0.0327
H 1.3252 -1.4223 -0.5724
N -1.1135 -0.6252 -0.3046
H -0.1073 3.0787 0.3720
C 0.8617 2.3149 2.5419
C -0.7417 0.3209 -1.2313
H -0.5353 -0.6003 0.5284
O 0.9979 0.2924 1.2818
H 1.8927 2.2047 2.8673
H 1.9003 -3.0146 -1.3211
H -2.0615 -1.8723 -1.6541
H -0.3899 -3.7352 -1.6345
H -0.0422 2.1953 -1.8421
H 0.6393 3.3681 2.3853
C -0.2267 1.5407 -1.0057
C -0.1795 -2.7666 -1.1930
N 0.0748 2.0977 0.2600
C 0.6602 1.4697 1.3088
SMILES: C=CCN/C=C\NC(C)=O

21
C7H13Br
H 2.4472 -0.4960 1.6178
C -0.6604 1.3268 0.3958
H 0.1966 -3.1746 0.4665
H -0.9093 0.0536 -1.3253
H -0.6911 0.5286 1.1428
H 0.3781 -2.6729 -1.2209
Br 0.1086 2.0845 -2.2561
H 1.7229 -2.1588 1.9788
C 0.1347 -2.3287 -0.2142
H 1.5047 -0.3802 -1.7004
H -2.7719 1.2425 -0.0630
H 0.0768 2.0527 0.7454
C -2.0324 1.9692 0.2755
H -0.9023 -1.9884 -0.2366
C 1.7794 -1.2960 1.3291
C 1.1703 -0.0412 -0.7175
H -2.3609 2.3561 1.2385
C -0.1514 0.6998 -0.8863
H 1.9180 0.6572 -0.3399
H -2.0201 2.7925 -0.4360
C 1.0623 -1.2268 0.2059
SMILES: C=C(C)C[C@H](Br)CC